Bond lengths and angles, calculated (isolated molecules, atoms numbered as in the SMILES, hydrogens last):

CS(=O)(=O)[C@@H]1C[C@@H](C#N)CCC1=O:

| bond | length (Å) |
| --- | --- |
| C1-S2 | 1.762 |
| S2=O3 | 1.432 |
| S2=O4 | 1.438 |
| S2-C5 | 1.804 |
| C5-C6 | 1.531 |
| C6-C7 | 1.533 |
| C7-C8 | 1.464 |
| C8#N9 | 1.156 |
| C7-C10 | 1.531 |
| C10-C11 | 1.527 |
| C11-C12 | 1.506 |
| C12=O13 | 1.211 |
| C12-C5 | 1.526 |

| angle | value (degrees) |
| --- | --- |
| C1-S2-O3 | 108.7 |
| C1-S2-O4 | 108.4 |
| C1-S2-C5 | 103.6 |
| O3-S2-O4 | 119.7 |
| O3-S2-C5 | 107.3 |
| O4-S2-C5 | 107.9 |
| S2-C5-C6 | 109.6 |
| S2-C5-C12 | 109.2 |
| C6-C5-C12 | 114.4 |
| C5-C6-C7 | 112.4 |
| C6-C7-C8 | 109.4 |
| C6-C7-C10 | 110.3 |
| C8-C7-C10 | 110.3 |
| C7-C8-N9 | 178.2 |

CS(=O)(=O)[C@@H]1C[C@H](C#N)CCC1=O:

| bond | length (Å) |
| --- | --- |
| C1-S2 | 1.761 |
| S2=O3 | 1.431 |
| S2=O4 | 1.435 |
| S2-C5 | 1.800 |
| C5-C6 | 1.535 |
| C6-C7 | 1.531 |
| C7-C8 | 1.465 |
| C8#N9 | 1.156 |
| C7-C10 | 1.531 |
| C10-C11 | 1.527 |
| C11-C12 | 1.511 |
| C12=O13 | 1.208 |
| C12-C5 | 1.525 |

| angle | value (degrees) |
| --- | --- |
| C1-S2-O3 | 109.3 |
| C1-S2-O4 | 107.7 |
| C1-S2-C5 | 105.8 |
| O3-S2-O4 | 120.0 |
| O3-S2-C5 | 107.9 |
| O4-S2-C5 | 105.2 |
| S2-C5-C6 | 106.7 |
| S2-C5-C12 | 115.0 |
| C6-C5-C12 | 111.9 |
| C5-C6-C7 | 110.5 |
| C6-C7-C8 | 110.2 |
| C6-C7-C10 | 110.7 |
| C8-C7-C10 | 110.4 |
| C7-C8-N9 | 178.9 |

NS(=O)(=O)c1nncc(F)n1:

| bond | length (Å) |
| --- | --- |
| N1-S2 | 1.615 |
| S2=O3 | 1.420 |
| S2=O4 | 1.420 |
| S2-C5 | 1.799 |
| C5:N6 | 1.315 |
| N6:N7 | 1.345 |
| N7:C8 | 1.316 |
| C8:C9 | 1.404 |
| C9-F10 | 1.315 |
| C9:N11 | 1.293 |
| N11:C5 | 1.344 |

| angle | value (degrees) |
| --- | --- |
| N1-S2-O3 | 107.7 |
| N1-S2-O4 | 107.7 |
| N1-S2-C5 | 105.9 |
| O3-S2-O4 | 123.1 |
| O3-S2-C5 | 105.8 |
| O4-S2-C5 | 105.5 |
| S2-C5-N6 | 117.6 |
| S2-C5-N11 | 114.5 |
| N6-C5-N11 | 127.9 |
| C5-N6-N7 | 117.6 |
| N6-N7-C8 | 118.4 |
| N7-C8-C9 | 120.2 |
| C8-C9-F10 | 118.9 |
| C8-C9-N11 | 122.9 |

C#CCCSC(=O)CC1CC1:

| bond | length (Å) |
| --- | --- |
| C1#C2 | 1.205 |
| C2-C3 | 1.461 |
| C3-C4 | 1.528 |
| C4-S5 | 1.802 |
| S5-C6 | 1.773 |
| C6=O7 | 1.207 |
| C6-C8 | 1.512 |
| C8-C9 | 1.508 |
| C9-C10 | 1.499 |
| C10-C11 | 1.506 |
| C11-C9 | 1.502 |

| angle | value (degrees) |
| --- | --- |
| C1-C2-C3 | 178.0 |
| C2-C3-C4 | 110.9 |
| C3-C4-S5 | 112.3 |
| C4-S5-C6 | 99.4 |
| S5-C6-O7 | 123.1 |
| S5-C6-C8 | 113.6 |
| O7-C6-C8 | 123.3 |
| C6-C8-C9 | 110.1 |
| C8-C9-C10 | 119.2 |
| C8-C9-C11 | 118.7 |
| C10-C9-C11 | 60.2 |
| C9-C10-C11 | 60.0 |
| C10-C11-C9 | 59.8 |

CSCC(=O)c1cccc(N)c1:

| bond | length (Å) |
| --- | --- |
| C1-S2 | 1.801 |
| S2-C3 | 1.811 |
| C3-C4 | 1.511 |
| C4=O5 | 1.217 |
| C4-C6 | 1.493 |
| C6:C7 | 1.395 |
| C7:C8 | 1.390 |
| C8:C9 | 1.387 |
| C9:C10 | 1.399 |
| C10-N11 | 1.395 |
| C10:C12 | 1.392 |
| C12:C6 | 1.394 |

| angle | value (degrees) |
| --- | --- |
| C1-S2-C3 | 99.4 |
| S2-C3-C4 | 109.9 |
| C3-C4-O5 | 119.2 |
| C3-C4-C6 | 119.6 |
| O5-C4-C6 | 121.1 |
| C4-C6-C7 | 122.6 |
| C4-C6-C12 | 117.3 |
| C7-C6-C12 | 120.1 |
| C6-C7-C8 | 119.2 |
| C7-C8-C9 | 120.7 |
| C8-C9-C10 | 120.4 |
| C9-C10-N11 | 120.5 |
| C9-C10-C12 | 118.8 |
| N11-C10-C12 | 120.7 |